Bond dissociation enthalpy by substituent, computed (gas phase, 298.15 K, ±0.6 kcal/mol)

{"substituent": "hydroxy", "molecule": "C#CC(O)NC(=O)c1ccccc1", "product": "C#CC([NH])O + O=[C]c1ccccc1", "bond_dissociation_enthalpy_kcal_per_mol": 98.3}
{"substituent": "hydroxymethyl", "molecule": "C#CC(CO)NC(=O)c1ccccc1", "product": "C#CC([NH])CO + O=[C]c1ccccc1", "bond_dissociation_enthalpy_kcal_per_mol": 96.1}
{"substituent": "carbamoyl", "molecule": "C#CC(NC(=O)c1ccccc1)C(N)=O", "product": "C#CC([NH])C(N)=O + O=[C]c1ccccc1", "bond_dissociation_enthalpy_kcal_per_mol": 97.0}
{"substituent": "methylthio", "molecule": "C#CC(NC(=O)c1ccccc1)SC", "product": "C#CC([NH])SC + O=[C]c1ccccc1", "bond_dissociation_enthalpy_kcal_per_mol": 95.6}
{"substituent": "cyclopropyl", "molecule": "C#CC(NC(=O)c1ccccc1)C1CC1", "product": "C#CC([NH])C1CC1 + O=[C]c1ccccc1", "bond_dissociation_enthalpy_kcal_per_mol": 96.9}

{"substituent": "hydroxy", "molecule": "2-hydroxyfuran, Oc1ccco1", "product": "Oc1c[c]co1 + [H]", "bond_dissociation_enthalpy_kcal_per_mol": 119.6}
{"substituent": "carboxy", "molecule": "2-carboxyfuran, O=C(O)c1ccco1", "product": "O=C(O)c1c[c]co1 + [H]", "bond_dissociation_enthalpy_kcal_per_mol": 120.3}
{"substituent": "carbamoyl", "molecule": "2-carbamoylfuran, NC(=O)c1ccco1", "product": "NC(=O)c1c[c]co1 + [H]", "bond_dissociation_enthalpy_kcal_per_mol": 120.2}
{"substituent": "amino", "molecule": "2-aminofuran, Nc1ccco1", "product": "Nc1c[c]co1 + [H]", "bond_dissociation_enthalpy_kcal_per_mol": 119.5}
{"substituent": "cyano", "molecule": "2-cyanofuran, N#Cc1ccco1", "product": "N#Cc1c[c]co1 + [H]", "bond_dissociation_enthalpy_kcal_per_mol": 120.7}

{"substituent": "acetoxy", "molecule": "CC(=O)OC(=O)C(=O)c1ccc(C#N)cc1", "product": "CC(=O)O[C]=O + N#Cc1ccc([C]=O)cc1", "bond_dissociation_enthalpy_kcal_per_mol": 78.0}
{"substituent": "fluoro", "molecule": "N#Cc1ccc(C(=O)C(=O)F)cc1", "product": "N#Cc1ccc([C]=O)cc1 + O=[C]F", "bond_dissociation_enthalpy_kcal_per_mol": 79.5}
{"substituent": "carboxy", "molecule": "N#Cc1ccc(C(=O)C(=O)C(=O)O)cc1", "product": "N#Cc1ccc([C]=O)cc1 + O=[C]C(=O)O", "bond_dissociation_enthalpy_kcal_per_mol": 70.8}
{"substituent": "2-oxopropyl", "molecule": "CC(=O)CC(=O)C(=O)c1ccc(C#N)cc1", "product": "CC(=O)C[C]=O + N#Cc1ccc([C]=O)cc1", "bond_dissociation_enthalpy_kcal_per_mol": 75.1}
{"substituent": "2-hydroxyethyl", "molecule": "N#Cc1ccc(C(=O)C(=O)CCO)cc1", "product": "N#Cc1ccc([C]=O)cc1 + O=[C]CCO", "bond_dissociation_enthalpy_kcal_per_mol": 73.3}